Computed positions (Å), relaxed molecules. Atoms in the order of the SMILES, hydrogens last

**CCCc1ccc(F)cc1**

atom  x (Å)   y (Å)   z (Å)
C1    -3.198  0.566   -0.810
C2    -1.897  0.367   -0.046
C3    -0.724  0.059   -0.977
C4    0.567   -0.133  -0.234
C5    1.397   0.952   0.046
C6    2.575   0.795   0.769
C7    2.911   -0.471  1.212
F8    4.051   -0.637  1.905
C9    2.116   -1.573  0.959
C10   0.943   -1.392  0.235
H11   -4.027  0.779   -0.136
H12   -3.452  -0.326  -1.383
H13   -3.112  1.396   -1.511
H14   -1.663  1.261   0.536
H15   -2.002  -0.450  0.671
H16   -0.954  -0.841  -1.553
H17   -0.615  0.873   -1.697
H18   1.125   1.937   -0.312
H19   3.226   1.629   0.984
H20   2.417   -2.545  1.320
H21   0.313   -2.247  0.025

Aromatic bonds: C4:C5, C4:C10, C5:C6, C6:C7, C7:C9, C9:C10

Angles: C1–C2–C3 112°, C2–C3–C4 113°, C3–C4–C5 121°, C3–C4–C10 121°, C5–C4–C10 118°, C4–C5–C6 121°, C5–C6–C7 118°, C6–C7–F8 119°, C6–C7–C9 122°, F8–C7–C9 119°, C7–C9–C10 118°, C4–C10–C9 121°

**COCc1cccc(CO)c1**

atom  x (Å)   y (Å)   z (Å)
C1    -2.960  -0.534  -0.874
O2    -2.585  0.689   -1.471
C3    -1.670  1.410   -0.673
C4    -0.327  0.734   -0.550
C5    0.346   0.315   -1.701
C6    1.581   -0.306  -1.600
C7    2.160   -0.511  -0.347
C8    1.506   -0.094  0.805
C9    2.116   -0.308  2.163
O10   1.239   -0.970  3.065
C11   0.256   0.521   0.691
H12   -3.699  -0.992  -1.525
H13   -3.404  -0.367  0.113
H14   -2.107  -1.208  -0.767
H15   -1.560  2.378   -1.163
H16   -2.086  1.578   0.327
H17   -0.115  0.468   -2.668
H18   2.096   -0.635  -2.491
H19   3.123   -0.999  -0.269
H20   2.339   0.648   2.634
H21   3.058   -0.856  2.060
H22   0.957   -1.787  2.648
H23   -0.265  0.826   1.591

Aromatic bonds: C4:C5, C4:C11, C5:C6, C6:C7, C7:C8, C8:C11

Angles: C1–O2–C3 112°, O2–C3–C4 113°, C3–C4–C5 120°, C3–C4–C11 121°, C5–C4–C11 119°, C4–C5–C6 120°, C5–C6–C7 120°, C6–C7–C8 120°, C7–C8–C9 121°, C7–C8–C11 119°, C9–C8–C11 120°, C8–C9–O10 113°, C4–C11–C8 121°

**CC(C)[C@@H]1CC[C@H]1Br**

atom  x (Å)   y (Å)   z (Å)
C1    1.717   -1.262  -0.599
C2    1.061   -0.129  0.181
C3    1.388   -0.224  1.665
C4    -0.437  -0.134  -0.051
C5    -0.990  0.191   -1.462
C6    -2.163  0.940   -0.788
C7    -1.279  1.046   0.455
Br8   -2.141  0.906   2.188
H9    1.497   -1.194  -1.665
H10   2.800   -1.243  -0.476
H11   1.355   -2.227  -0.240
H12   1.447   0.823   -0.202
H13   2.466   -0.215  1.825
H14   0.954   0.603   2.226
H15   0.992   -1.151  2.084
H16   -0.874  -1.069  0.309
H17   -1.239  -0.647  -2.108
H18   -0.327  0.873   -1.992
H19   -2.520  1.867   -1.230
H20   -3.003  0.273   -0.606
H21   -0.705  1.970   0.484

Angles: C1–C2–C3 111°, C1–C2–C4 110°, C3–C2–C4 111°, C2–C4–C5 119°, C2–C4–C7 119°, C5–C4–C7 87°, C4–C5–C6 89°, C5–C6–C7 87°, C4–C7–C6 90°, C4–C7–Br8 119°, C6–C7–Br8 118°